# Computed geometry (gas phase, Å, at the energy minimum)

34
C12H22
H -1.496 -0.881 2.131
H -0.785 -2.896 1.704
H 2.467 -0.690 -2.676
H -2.247 1.425 2.633
H 0.812 -0.288 1.393
H 0.992 -1.814 -0.523
C 1.784 1.405 -2.360
C 0.142 -2.834 1.133
H 0.672 -0.453 -2.848
H -0.999 3.351 1.624
C -0.003 -0.349 0.658
C 1.554 0.605 -1.110
H -2.142 -0.104 0.697
H 2.768 1.810 -2.544
H 2.422 0.466 -0.475
H 0.955 -2.630 1.832
H -0.562 0.776 -1.094
H -0.515 1.270 2.873
H -1.879 2.438 0.411
C 0.246 2.135 0.348
C 1.603 -0.086 -2.442
H -1.197 -1.310 -1.676
H -0.925 -3.026 -1.395
H 0.317 -3.814 0.689
C -1.302 1.265 2.113
C -1.044 2.386 1.116
H 0.415 2.924 -0.387
C 0.255 0.776 -0.360
C -1.089 -2.068 -0.901
C 0.064 -1.761 0.051
C -1.311 -0.085 1.408
H -2.035 -2.135 -0.363
H 0.967 2.024 -2.703
H 1.093 2.166 1.042
SMILES: CC(C)[C@@H]1CCCC[C@H]1C1CC1

9
C4H3BrO
C -0.809 0.165 -0.417
Br -2.518 0.269 -1.154
O 1.280 0.669 0.131
C 0.177 1.084 -0.545
H -0.807 -1.792 0.694
H 1.754 -0.994 1.264
C -0.295 -0.897 0.391
C 0.974 -0.531 0.689
H 0.242 2.027 -1.053
SMILES: Brc1ccoc1

19
C5H9FN2O2
H 1.547 -1.202 -0.601
N 0.018 -2.232 -1.501
H 0.569 -0.092 2.015
C -0.181 -0.642 1.448
H -0.575 3.930 0.640
C -0.239 3.270 -0.152
C -0.028 0.978 -0.497
H 0.122 -1.730 -2.371
N -0.245 -0.255 0.032
H -0.955 -2.470 -1.370
C 0.501 -1.457 -0.419
O 0.401 1.174 -1.612
C 0.279 -2.033 0.995
H 0.797 3.473 -0.408
H -1.136 -0.625 1.967
O -0.375 1.946 0.372
H 1.125 -2.494 1.494
F -0.768 -2.930 1.008
H -0.856 3.391 -1.039
SMILES: COC(=O)N1C[C@@H](F)[C@H]1N

18
C6H11Br
H 0.340 1.798 -0.289
H 0.297 -0.176 2.969
H 1.578 0.780 -1.015
C -0.374 -0.078 -1.009
H 0.870 -1.455 -2.084
C 1.113 0.271 1.012
H 1.515 -0.743 0.934
H -0.873 -0.338 1.638
C -0.021 0.222 2.012
H -1.878 1.395 -0.906
H -2.376 -0.220 -1.661
C -1.609 0.390 -1.202
H -0.806 -1.987 -1.895
C 0.017 -1.472 -1.404
Br -0.713 2.004 2.407
H 1.914 0.900 1.400
C 0.693 0.770 -0.373
H 0.315 -2.062 -0.536
SMILES: C=C(C)CCCBr